Bonds broken and formed, calculated (gas phase, 298.15 K, bond dissociation enthalpies in kJ/mol, from a machine-learned potential, ±2 kJ/mol)

NCCSCC(=O)O + CCl (chloromethane) → CC(=O)O (acetic acid) + NCCSCCl; broken C-C in NCCSCC(=O)O 349.5, C-Cl in CCl (chloromethane) 349.7; formed C-C in CC(=O)O (acetic acid) 392.3, C-Cl in NCCSCCl 319.0; ΔH 699.2 - 711.3 = -12.1 kJ/mol

NCCSCC=O + CCl (chloromethane) → CCN (ethylamine) + O=CCSCCl; broken C-C in NCCSCC=O 316.9, C-Cl in CCl (chloromethane) 349.7; formed C-C in CCN (ethylamine) 345.1, C-Cl in O=CCSCCl 319.5; ΔH 666.6 - 664.6 = 2.0 kJ/mol

NCCSCS + O (water) → NCCSCO + S (hydrogen sulfide); broken C-S in NCCSCS 282.2, O-H in O (water) 496.4; formed C-O in NCCSCO 382.1, S-H in S (hydrogen sulfide) 380.5; ΔH 778.6 - 762.6 = 16.0 kJ/mol